## Geometry and vibrations of NS(=O)(=O)[C@@]1(COc2nnc3c(n2)NC3)CCC[C@H]2CCCC[C@H]21, C15H23N5O3S, calculated (isolated molecules, Å, at the energy minimum)

Frequencies (harmonic, cm-1): 22, 28, 58, 92, 99, 122, 132, 147, 164, 190, 226, 229, 240, 249, 259, 270, 290, 312, 327, 342, 350, 362, 374, 397, 423, 433, 439, 452, 466, 490, 505, 516, 546, 564, 592, 604, 614, 669, 681, 708, 713, 774, 790, 804, 812, 847, 851, 864, 877, 888, 906, 911, 927, 933, 971, 974, 995, 1005, 1012, 1024, 1036, 1057, 1064, 1073, 1093, 1104, 1107, 1118, 1124, 1128, 1154, 1169, 1172, 1183, 1195, 1210, 1236, 1240, 1255, 1281, 1298, 1303, 1314, 1321, 1332, 1337, 1355, 1358, 1363, 1368, 1372, 1374, 1382, 1387, 1391, 1395, 1410, 1418, 1430, 1466, 1483, 1488, 1494, 1495, 1500, 1501, 1508, 1510, 1514, 1577, 1666, 1701, 3016, 3017, 3025, 3029, 3033, 3045, 3050, 3051, 3062, 3070, 3073, 3074, 3078, 3084, 3088, 3103, 3112, 3118, 3158, 3175, 3518, 3617, 3637
Zero-point energy: 247.2 kcal/mol
Entropy at 298.15 K (vibrations below 60 cm^-1 counted as 60): 612.8 J/(mol K)
Rotational constants (GHz): 0.327, 0.189, 0.151

47
C15H23N5O3S
C 0.0751 -0.7828 0.4913
H -0.8511 -0.1858 4.2907
N -1.1028 2.2542 -2.7969
O -3.0348 -2.1788 0.4318
N -3.8325 0.0758 -0.0968
H -4.6935 -0.4477 -0.0219
H -3.8272 0.7325 -0.8664
C 1.2794 2.4581 -3.0942
H -0.5636 1.1610 3.2122
N 0.5746 1.9709 -1.0471
C 2.5275 -0.7470 1.0701
H -0.1989 2.5303 -5.6429
N 1.6442 2.2025 -1.8859
H 1.5361 -3.8889 0.0335
H -0.6026 -2.7088 -0.2410
H 1.1816 0.8635 1.3113
H -2.6365 -0.0556 2.5567
C 1.1433 -0.2189 1.4508
H -0.1297 -2.7329 1.4405
H 1.7320 -2.4518 -0.9553
H -2.2524 1.7079 1.2075
H 2.7891 -0.3387 0.0894
O -2.0575 -1.0206 -1.5308
H 3.2644 -0.3625 1.7793
H 0.3221 -0.4390 -0.5148
H 2.1900 1.8792 -5.0170
C -1.6590 -0.4833 2.3253
C -1.3989 1.3320 0.6500
S -2.5690 -0.9781 -0.1951
C 1.7307 2.7321 -4.5228
C 0.1278 -2.3175 0.4638
H -0.4906 1.8137 0.9923
H 1.5504 -0.0403 3.5544
H 2.2907 3.6446 -4.7021
H -1.7445 -1.5604 2.4604
H 3.5799 -2.5852 0.6754
C 0.7883 -0.4886 2.9131
H 0.7991 -1.5616 3.1172
C -1.3128 -0.1943 0.8575
O -1.6703 1.7275 -0.7010
C -0.0606 2.5054 -3.5253
H 2.4394 -2.6951 2.0000
N 0.2575 2.8808 -4.8164
C -0.6557 1.9895 -1.5300
C -0.5869 0.0693 3.2636
C 2.5890 -2.2682 1.0047
C 1.5190 -2.7984 0.0608